Proton affinities of CN(C)c1c[nH]nn1 (calculated, isolated molecules, 298.15 K, ±1.9 kJ/mol)

{"ion_formed": "CN(C)c1c[nH]n[nH+]1", "atom": "N", "proton_affinity_kj_per_mol": 935.3}
{"ion_formed": "C[NH+](C)c1c[nH]nn1", "atom": "N", "proton_affinity_kj_per_mol": 910.9}
{"ion_formed": "CN(C)c1c[nH][nH+]n1", "atom": "N", "proton_affinity_kj_per_mol": 884.8}